Conformers (computed, gas phase, atoms numbered as in the SMILES, hydrogens last, ±0.1 kcal/mol):

**CCCOC(=O)CC(C)C**

conformer  shape                                                                                    energy above the lowest (kcal/mol)
1          C1-C2-C3-O4 64°; C2-C3-O4-C5 179°; C3-O4-C5-O6 -1°; O4-C5-C7-C8 146°; C5-C7-C8-C9 -65°   0.00
2          C1-C2-C3-O4 -64°; C2-C3-O4-C5 176°; C3-O4-C5-O6 -1°; O4-C5-C7-C8 142°; C5-C7-C8-C9 -65°  0.00
3          C1-C2-C3-O4 58°; C2-C3-O4-C5 82°; C3-O4-C5-O6 0°; O4-C5-C7-C8 135°; C5-C7-C8-C9 -64°     0.01
4          C1-C2-C3-O4 177°; C2-C3-O4-C5 84°; C3-O4-C5-O6 0°; O4-C5-C7-C8 161°; C5-C7-C8-C9 -67°    0.02
5          C1-C2-C3-O4 178°; C2-C3-O4-C5 82°; C3-O4-C5-O6 3°; O4-C5-C7-C8 -160°; C5-C7-C8-C9 67°    0.04

**C[Si](C)(C)/C=C/C=C\CCO**

conformer  shape                                                                                               energy above the lowest (kcal/mol)
1          C1-Si2-C5-C6 -121°; C5-C6-C7-C8 179°; C7-C8-C9-C10 -96°; C8-C9-C10-O11 64°; C9-C10-O11-H29 -55°     0.00
2          C1-Si2-C5-C6 1°; C5-C6-C7-C8 -180°; C7-C8-C9-C10 94°; C8-C9-C10-O11 177°; C9-C10-O11-H29 -180°      1.76
3          C1-Si2-C5-C6 1°; C5-C6-C7-C8 180°; C7-C8-C9-C10 -118°; C8-C9-C10-O11 -63°; C9-C10-O11-H29 176°      1.87
4          C1-Si2-C5-C6 -174°; C5-C6-C7-C8 178°; C7-C8-C9-C10 -106°; C8-C9-C10-O11 -173°; C9-C10-O11-H29 -65°  3.04

**CO[C@@](C)(C(N)=O)c1[nH]c(C#N)cc1C**

conformer  shape                                                                                                  energy above the lowest (kcal/mol)
1          C1-O2-C3-C4 51°; O2-C3-C5-N6 7°; C3-C5-N6-H22 -178°; O2-C3-C8-N9 -25°                                  0.00
2          C1-O2-C3-C4 -41°; O2-C3-C5-N6 11°; C3-C5-N6-H22 9°; O2-C3-C8-N9 -155°; hydrogen bond N9-H···O7 2.16 Å  0.09
3          C1-O2-C3-C4 -53°; O2-C3-C5-N6 34°; C3-C5-N6-H22 2°; O2-C3-C8-N9 15°                                    0.18
4          C1-O2-C3-C4 59°; O2-C3-C5-N6 9°; C3-C5-N6-H22 -10°; O2-C3-C8-N9 151°                                   0.33

**CC(=O)N[C@@](CC(C)C)(C[N+](=O)[O-])[C@H]1C[C@@H](NC(C)=O)C1**

conformer  shape                                                                                                                         energy above the lowest (kcal/mol)
1          C1-C2-N4-C5 -175°; C2-N4-C5-C6 66°; N4-C5-C6-C7 -163°; C5-C6-C7-C8 -67°; N4-C5-C10-N11 -59°; hydrogen bond N4-H···O13 2.03 Å  0.00
2          C1-C2-N4-C5 166°; C2-N4-C5-C6 -169°; N4-C5-C6-C7 -73°; C5-C6-C7-C8 -174°; N4-C5-C10-N11 -68°                                  1.35
3          C1-C2-N4-C5 -167°; C2-N4-C5-C6 -70°; N4-C5-C6-C7 161°; C5-C6-C7-C8 61°; N4-C5-C10-N11 65°                                     2.53
4          C1-C2-N4-C5 -163°; C2-N4-C5-C6 -84°; N4-C5-C6-C7 63°; C5-C6-C7-C8 -93°; N4-C5-C10-N11 66°                                     2.69
5          C1-C2-N4-C5 -177°; C2-N4-C5-C6 66°; N4-C5-C6-C7 -163°; C5-C6-C7-C8 -67°; N4-C5-C10-N11 -61°; hydrogen bond N4-H···O12 2.04 Å  3.29

**CC(=O)N[C@@](CC(C)C)(C[N+](=O)[O-])[C@H]1C[C@H](NC(C)=O)C1**

conformer  shape                                                                                                                      energy above the lowest (kcal/mol)
1          C1-C2-N4-C5 172°; C2-N4-C5-C6 63°; N4-C5-C6-C7 56°; C5-C6-C7-C8 -133°; N4-C5-C10-N11 62°; hydrogen bond N4-H···O13 2.07 Å  0.00
2          C1-C2-N4-C5 165°; C2-N4-C5-C6 -175°; N4-C5-C6-C7 39°; C5-C6-C7-C8 -96°; N4-C5-C10-N11 -67°                                 0.77
3          C1-C2-N4-C5 178°; C2-N4-C5-C6 46°; N4-C5-C6-C7 156°; C5-C6-C7-C8 62°; N4-C5-C10-N11 66°; hydrogen bond N4-H···O12 2.05 Å   1.53
4          C1-C2-N4-C5 -168°; C2-N4-C5-C6 -62°; N4-C5-C6-C7 110°; C5-C6-C7-C8 90°; N4-C5-C10-N11 66°                                  1.78
5          C1-C2-N4-C5 175°; C2-N4-C5-C6 48°; N4-C5-C6-C7 158°; C5-C6-C7-C8 -89°; N4-C5-C10-N11 67°; hydrogen bond N4-H···O13 2.07 Å  2.66

**OB(O)N1CCCC(Cl)CCC1**

conformer  shape                                                   energy above the lowest (kcal/mol)
1          H13-O1-B2-O3 0°; O1-B2-O3-H14 179°; O1-B2-N4-C5 179°    0.00
2          H13-O1-B2-O3 2°; O1-B2-O3-H14 1°; O1-B2-N4-C5 175°      0.33
3          H13-O1-B2-O3 177°; O1-B2-O3-H14 -3°; O1-B2-N4-C5 -176°  0.99
4          H13-O1-B2-O3 1°; O1-B2-O3-H14 2°; O1-B2-N4-C5 2°        1.04
5          H13-O1-B2-O3 3°; O1-B2-O3-H14 -5°; O1-B2-N4-C5 -176°    2.04